Computed bond dissociation enthalpies (isolated molecules, 298.15 K, ±0.019 eV)

CCC(Cl)CC#N:

{"bond": "C-C", "radicals_formed": "CC[CH]Cl + [CH2]C#N", "bond_dissociation_enthalpy_ev": 3.511}
{"bond": "C-Cl", "radicals_formed": "CC[CH]CC#N + chlorine atom ([Cl])", "bond_dissociation_enthalpy_ev": 3.693}
{"bond": "C-C", "radicals_formed": "ethyl radical ([CH2]C) + N#CC[CH]Cl", "bond_dissociation_enthalpy_ev": 3.892}
{"bond": "C-C", "radicals_formed": "methyl radical ([CH3]) + [CH2]C(Cl)CC#N", "bond_dissociation_enthalpy_ev": 3.931}
{"bond": "C-H", "radicals_formed": "CCC(Cl)[CH]C#N + hydrogen atom ([H])", "bond_dissociation_enthalpy_ev": 4.079}
{"bond": "C-H", "radicals_formed": "CC[C](Cl)CC#N + hydrogen atom ([H])", "bond_dissociation_enthalpy_ev": 4.226}
{"bond": "C-H", "radicals_formed": "C[CH]C(Cl)CC#N + hydrogen atom ([H])", "bond_dissociation_enthalpy_ev": 4.263}
{"bond": "C-H", "radicals_formed": "[CH2]CC(Cl)CC#N + hydrogen atom ([H])", "bond_dissociation_enthalpy_ev": 4.420}
{"bond": "C-C", "radicals_formed": "[CH2]C(Cl)CC + [C]#N", "bond_dissociation_enthalpy_ev": 5.184}

COC(=N)CO:

{"bond": "C-O", "radicals_formed": "methyl radical ([CH3]) + N=C([O])CO", "bond_dissociation_enthalpy_ev": 3.380}
{"bond": "C-H", "radicals_formed": "COC(=N)[CH]O + hydrogen atom ([H])", "bond_dissociation_enthalpy_ev": 3.703}
{"bond": "C-O", "radicals_formed": "[CH2]C(=N)OC + hydroxyl radical ([OH])", "bond_dissociation_enthalpy_ev": 3.817}
{"bond": "C-C", "radicals_formed": "CO[C]=N + [CH2]O", "bond_dissociation_enthalpy_ev": 3.958}
{"bond": "C-O", "radicals_formed": "methoxy radical (C[O]) + N=[C]CO", "bond_dissociation_enthalpy_ev": 4.269}
{"bond": "C-H", "radicals_formed": "[CH2]OC(=N)CO + hydrogen atom ([H])", "bond_dissociation_enthalpy_ev": 4.307}
{"bond": "N-H", "radicals_formed": "COC(=[N])CO + hydrogen atom ([H])", "bond_dissociation_enthalpy_ev": 4.333}
{"bond": "O-H", "radicals_formed": "COC(=N)C[O] + hydrogen atom ([H])", "bond_dissociation_enthalpy_ev": 4.569}

CC(CO)CC#N:

{"bond": "C-C", "radicals_formed": "C[CH]CO + [CH2]C#N", "bond_dissociation_enthalpy_ev": 3.637}
{"bond": "C-C", "radicals_formed": "C[CH]CC#N + [CH2]O", "bond_dissociation_enthalpy_ev": 3.808}
{"bond": "C-C", "radicals_formed": "methyl radical ([CH3]) + N#CC[CH]CO", "bond_dissociation_enthalpy_ev": 3.977}
{"bond": "C-H", "radicals_formed": "CC([CH]C#N)CO + hydrogen atom ([H])", "bond_dissociation_enthalpy_ev": 4.074}
{"bond": "C-O", "radicals_formed": "[CH2]C(C)CC#N + hydroxyl radical ([OH])", "bond_dissociation_enthalpy_ev": 4.145}
{"bond": "C-H", "radicals_formed": "CC([CH]O)CC#N + hydrogen atom ([H])", "bond_dissociation_enthalpy_ev": 4.147}
{"bond": "C-H", "radicals_formed": "C[C](CO)CC#N + hydrogen atom ([H])", "bond_dissociation_enthalpy_ev": 4.310}
{"bond": "C-H", "radicals_formed": "[CH2]C(CO)CC#N + hydrogen atom ([H])", "bond_dissociation_enthalpy_ev": 4.439}
{"bond": "O-H", "radicals_formed": "CC(C[O])CC#N + hydrogen atom ([H])", "bond_dissociation_enthalpy_ev": 4.581}
{"bond": "C-C", "radicals_formed": "[CH2]C(C)CO + [C]#N", "bond_dissociation_enthalpy_ev": 5.318}

O=C(O)CCCS:

{"bond": "C-S", "radicals_formed": "[CH2]CCC(=O)O + sulfanyl radical ([SH])", "bond_dissociation_enthalpy_ev": 3.268}
{"bond": "C-C", "radicals_formed": "[CH2]CC(=O)O + [CH2]S", "bond_dissociation_enthalpy_ev": 3.643}
{"bond": "C-C", "radicals_formed": "[CH2]C(=O)O + [CH2]CS", "bond_dissociation_enthalpy_ev": 3.721}
{"bond": "S-H", "radicals_formed": "O=C(O)CCC[S] + hydrogen atom ([H])", "bond_dissociation_enthalpy_ev": 3.766}
{"bond": "C-C", "radicals_formed": "O=[C]O + [CH2]CCS", "bond_dissociation_enthalpy_ev": 4.059}
{"bond": "C-H", "radicals_formed": "O=C(O)CC[CH]S + hydrogen atom ([H])", "bond_dissociation_enthalpy_ev": 4.074}
{"bond": "C-H", "radicals_formed": "O=C(O)[CH]CCS + hydrogen atom ([H])", "bond_dissociation_enthalpy_ev": 4.123}
{"bond": "C-H", "radicals_formed": "O=C(O)C[CH]CS + hydrogen atom ([H])", "bond_dissociation_enthalpy_ev": 4.298}
{"bond": "C-O", "radicals_formed": "O=[C]CCCS + hydroxyl radical ([OH])", "bond_dissociation_enthalpy_ev": 4.760}
{"bond": "O-H", "radicals_formed": "[O]C(=O)CCCS + hydrogen atom ([H])", "bond_dissociation_enthalpy_ev": 4.775}

CCCCC(=O)OC:

{"bond": "C-C", "radicals_formed": "[CH2]CC + [CH2]C(=O)OC", "bond_dissociation_enthalpy_ev": 3.729}
{"bond": "C-O", "radicals_formed": "CCCCC([O])=O + methyl radical ([CH3])", "bond_dissociation_enthalpy_ev": 3.791}
{"bond": "C-C", "radicals_formed": "ethyl radical ([CH2]C) + [CH2]CC(=O)OC", "bond_dissociation_enthalpy_ev": 3.855}
{"bond": "C-C", "radicals_formed": "methyl radical ([CH3]) + [CH2]CCC(=O)OC", "bond_dissociation_enthalpy_ev": 3.898}
{"bond": "C-C", "radicals_formed": "[CH2]CCC + CO[C]=O", "bond_dissociation_enthalpy_ev": 4.074}
{"bond": "C-H", "radicals_formed": "CCC[CH]C(=O)OC + hydrogen atom ([H])", "bond_dissociation_enthalpy_ev": 4.078}
{"bond": "C-H", "radicals_formed": "C[CH]CCC(=O)OC + hydrogen atom ([H])", "bond_dissociation_enthalpy_ev": 4.296}
{"bond": "C-H", "radicals_formed": "[CH2]OC(=O)CCCC + hydrogen atom ([H])", "bond_dissociation_enthalpy_ev": 4.306}
{"bond": "C-H", "radicals_formed": "CC[CH]CC(=O)OC + hydrogen atom ([H])", "bond_dissociation_enthalpy_ev": 4.310}
{"bond": "C-O", "radicals_formed": "CCCC[C]=O + methoxy radical (C[O])", "bond_dissociation_enthalpy_ev": 4.349}
{"bond": "C-H", "radicals_formed": "[CH2]CCCC(=O)OC + hydrogen atom ([H])", "bond_dissociation_enthalpy_ev": 4.398}

CC(=N)CCl:

{"bond": "C-Cl", "radicals_formed": "[CH2]C(C)=N + chlorine atom ([Cl])", "bond_dissociation_enthalpy_ev": 3.267}
{"bond": "C-C", "radicals_formed": "C[C]=N + [CH2]Cl", "bond_dissociation_enthalpy_ev": 3.734}
{"bond": "C-H", "radicals_formed": "CC(=N)[CH]Cl + hydrogen atom ([H])", "bond_dissociation_enthalpy_ev": 3.860}
{"bond": "N-H", "radicals_formed": "CC(=[N])CCl + hydrogen atom ([H])", "bond_dissociation_enthalpy_ev": 3.993}
{"bond": "C-C", "radicals_formed": "methyl radical ([CH3]) + N=[C]CCl", "bond_dissociation_enthalpy_ev": 4.004}
{"bond": "C-H", "radicals_formed": "[CH2]C(=N)CCl + hydrogen atom ([H])", "bond_dissociation_enthalpy_ev": 4.067}